Vibrations (calculated, gas phase, harmonic)

C[S@@](=O)C[S@](C)=O, C3H8O2S2:

Vibrational wavenumbers, cm⁻¹: 51, 113, 171, 206, 225, 242, 279, 316, 344, 373, 422, 674, 687, 709, 742, 810, 952, 959, 969, 997, 1092, 1112, 1128, 1199, 1332, 1337, 1418, 1457, 1467, 1470, 1474, 3038, 3049, 3059, 3134, 3150, 3155, 3161, 3166
Zero-point energy: 71.0 kcal/mol
Entropy at 298.15 K (vibrations below 60 cm^-1 counted as 60): 391.4 J/(mol K)
Rotational constants (GHz): 3.310, 1.212, 1.038

C[S@](=O)Cc1ccc(F)cc1, C8H9FOS:

Vibrational wavenumbers, cm⁻¹: 46, 66, 93, 175, 212, 246, 299, 345, 357, 394, 422, 426, 496, 552, 635, 653, 696, 736, 772, 829, 848, 859, 874, 950, 955, 977, 980, 1036, 1101, 1115, 1163, 1180, 1229, 1268, 1270, 1321, 1331, 1338, 1448, 1450, 1457, 1472, 1552, 1641, 1659, 3044, 3057, 3117, 3150, 3161, 3177, 3208, 3217, 3221
Zero-point energy: 96.2 kcal/mol
Entropy at 298.15 K (vibrations below 60 cm^-1 counted as 60): 424.5 J/(mol K)
Rotational constants (GHz): 2.247, 0.522, 0.490

C[S@](=O)Cc1ccc(N)cc1, C8H11NOS:

Vibrational wavenumbers, cm⁻¹: 45, 66, 91, 169, 212, 244, 284, 296, 338, 349, 395, 402, 419, 495, 554, 625, 640, 656, 697, 744, 781, 828, 846, 853, 871, 949, 951, 972, 979, 1034, 1087, 1107, 1144, 1165, 1202, 1232, 1271, 1308, 1329, 1340, 1361, 1450, 1453, 1471, 1473, 1559, 1631, 1657, 1675, 3042, 3052, 3111, 3148, 3158, 3164, 3175, 3182, 3205, 3567, 3670
Zero-point energy: 111.8 kcal/mol
Entropy at 298.15 K (vibrations below 60 cm^-1 counted as 60): 433.5 J/(mol K)
Rotational constants (GHz): 2.237, 0.534, 0.500

C[S@](=O)Cc1ccc([N+](=O)[O-])cc1, C8H9NO3S:

Vibrational wavenumbers, cm⁻¹: 37, 53, 56, 91, 142, 195, 226, 273, 290, 325, 350, 366, 420, 438, 509, 528, 629, 641, 665, 695, 709, 771, 816, 849, 866, 876, 879, 951, 978, 986, 996, 1036, 1105, 1121, 1133, 1163, 1201, 1228, 1265, 1332, 1335, 1346, 1386, 1446, 1451, 1459, 1473, 1535, 1586, 1649, 1654, 3044, 3061, 3122, 3150, 3160, 3182, 3214, 3235, 3236
Zero-point energy: 102.8 kcal/mol
Entropy at 298.15 K (vibrations below 60 cm^-1 counted as 60): 463.5 J/(mol K)
Rotational constants (GHz): 1.831, 0.340, 0.320

dimethyl sulfoxide (CS(C)=O), C2H6OS:

Vibrational wavenumbers, cm⁻¹: 192, 244, 292, 324, 378, 678, 704, 896, 936, 964, 1034, 1122, 1323, 1343, 1448, 1462, 1466, 1485, 3042, 3043, 3146, 3149, 3159, 3160
Zero-point energy: 50.0 kcal/mol
Entropy at 298.15 K (vibrations below 60 cm^-1 counted as 60): 304.9 J/(mol K)
Rotational constants (GHz): 7.059, 7.008, 4.265

BrCSCc1cccs1, C6H7BrS2:

Vibrational wavenumbers, cm⁻¹: 23, 45, 101, 108, 220, 260, 312, 332, 495, 568, 577, 611, 668, 713, 722, 761, 770, 808, 851, 870, 910, 920, 1059, 1097, 1131, 1154, 1215, 1221, 1276, 1286, 1394, 1434, 1463, 1480, 1575, 3064, 3101, 3121, 3184, 3207, 3226, 3255
Zero-point energy: 72.3 kcal/mol
Entropy at 298.15 K (vibrations below 60 cm^-1 counted as 60): 419.0 J/(mol K)
Rotational constants (GHz): 1.596, 0.456, 0.384